# Computed electron affinities of radicals (isolated molecules, 298.15 K, ±2 kJ/mol)

radical: anion; electron affinity (kJ/mol)
- CC(C)c1ncc(C([O])=O)cn1: CC(C)c1ncc(C(=O)[O-])cn1; 389
- [CH2]C(=O)Oc1cccc2ccc(OC)cc12: [CH2-]C(=O)Oc1cccc2ccc(OC)cc12; 221
- [CH2]C(=O)Nc1ccc2cc(C(=O)O)oc2c1: [CH2-]C(=O)Nc1ccc2cc(C(=O)O)oc2c1; 215
- CC(=O)[N]c1ccc2cc(C(=O)O)oc2c1: CC(=O)[N-]c1ccc2cc(C(=O)O)oc2c1; 297
- CC(=O)Nc1ccc2cc(C([O])=O)oc2c1: CC(=O)Nc1ccc2cc(C(=O)[O-])oc2c1; 375
- [CH2]C(=O)CSCN(C)C: [CH2-]C(=O)CSCN(C)C; 208
- CC(=O)[CH]SCN(C)C: CC(=O)[CH-]SCN(C)C; 186
- [C]#CC1CCCC1: [C-]#CC1CCCC1; 280
- C1CC2OC[N]C2N1: C1CC2OC[N-]C2N1; 126
- C1CC2OCNC2[N]1: C1CC2OCNC2[N-]1; 120
- Cc1cc(N(C)C[O])cc2c1CCCC2: Cc1cc(N(C)C[O-])cc2c1CCCC2; 228
- [O]C(=O)c1ccc2cc(C(=O)O)oc2c1: O=C([O-])c1ccc2cc(C(=O)O)oc2c1; 381
- [O]C(=O)c1cc2ccc(C(=O)O)cc2o1: O=C(O)c1ccc2cc(C(=O)[O-])oc2c1; 397
- CN([CH]C=O)C(=O)CC(N)=O: CN([CH-]C=O)C(=O)CC(N)=O; 237
- CN(CC=O)C(=O)[CH]C(N)=O: CN(CC=O)C(=O)[CH-]C(N)=O; 267
- CN(CC=O)C(=O)CC([NH])=O: CN(CC=O)C(=O)CC([NH-])=O; 330
- CC#CC([NH])Cc1ccncc1: CC#CC([NH-])Cc1ccncc1; 137